Bond dissociation enthalpies, computed (gas phase, 298.15 K, some bonds left out, ±1.9 kJ/mol)

BrN1CCCO1:

bond: radicals formed, bond dissociation enthalpy (kJ/mol)
Br-N: [Br] + C1C[N]OC1, 150.8
C-H: BrN1C[CH]CO1 + [H], 417.1
C-H: BrN1CC[CH]O1 + [H], 403.0

C#CCN1CCCO1:

C-C: [C]#C + [CH2]N1CCCO1, 494.4
C-N: C#C[CH2] + C1C[N]OC1, 221.7
C-H: [C]#CCN1CCCO1 + [H], 556.0
C-H: C#C[CH]N1CCCO1 + [H], 352.8
C-H: C#CCN1[CH]CCO1 + [H], 396.6
C-H: C#CCN1C[CH]CO1 + [H], 416.3
C-H: C#CCN1CC[CH]O1 + [H], 395.6

C#CN1CCCO1:

C-N: [C]#C + C1C[N]OC1, 396.9
C-H: [C]#CN1CCCO1 + [H], 474.1
C-H: C#CN1[CH]CCO1 + [H], 404.0
C-H: C#CN1C[CH]CO1 + [H], 416.2
C-H: C#CN1CC[CH]O1 + [H], 400.5

C1CC(N2CCCO2)C1:

C-N: [CH]1CCC1 + C1C[N]OC1, 286.9
C-H: [CH]1CC(N2CCCO2)C1 + [H], 419.4
C-H: [CH]1CCC1N1CCCO1 + [H], 423.2
C-H: C1C[C](N2CCCO2)C1 + [H], 396.0
C-H: [CH]1CCON1C1CCC1 + [H], 398.0
C-H: [CH]1CON(C2CCC2)C1 + [H], 416.0
C-H: [CH]1CCN(C2CCC2)O1 + [H], 394.2